## Geometry (computed, isolated molecules, Å, at the energy minimum)

19
C5H10BNO2
H 1.209 0.623 -0.583
H -1.513 0.111 -2.233
H 1.164 -1.769 0.306
N -0.359 -0.395 1.725
H -2.355 -1.351 -1.751
H 0.956 -2.250 -1.470
H -1.132 0.848 0.176
H -0.897 -1.467 -2.744
O 1.406 1.499 -0.233
H 1.083 0.251 2.948
C -1.086 -0.206 0.480
C 0.591 0.422 1.989
C -1.366 -0.925 -1.926
C 0.597 -1.701 -0.611
C -0.538 -1.000 -0.679
H -2.117 -0.524 0.648
H 1.789 3.438 1.131
O 1.422 2.783 1.730
B 1.148 1.614 1.097

Structure: C=C(C)C/N=C\B(O)O

47
C15H27NO3S
C -3.125 -2.153 -1.395
H -4.313 -1.036 0.006
H 3.744 -0.746 -3.109
C 4.532 0.181 -1.335
C 2.367 0.780 -2.472
C 0.074 0.629 2.331
H -2.536 -0.823 -2.691
H -2.697 0.519 -0.942
C -2.942 0.738 2.484
H -3.205 -0.256 2.851
S -0.037 0.570 -1.296
H 4.647 1.191 -0.932
H 1.811 -0.806 0.570
C 1.617 -0.086 -1.459
H -1.857 2.467 3.137
H 2.399 1.804 -2.094
H -3.036 -2.000 0.746
C -1.988 1.427 3.471
H 1.471 -1.090 -1.869
O -3.318 -1.371 -2.556
H 4.319 0.892 -3.367
H -3.857 1.326 2.390
H 5.535 -0.220 -1.486
H -1.096 -1.068 1.903
H 0.999 0.098 2.556
C -2.150 0.655 1.203
H -2.425 1.453 4.468
C -3.274 -1.352 -0.104
H -0.587 -1.480 -0.375
C 2.348 -0.158 -0.124
H -0.146 1.159 4.295
H -2.144 -2.641 -1.421
O -0.706 0.319 -2.552
O 0.042 1.919 -0.804
C -0.857 -0.123 1.407
H 4.291 -0.702 0.626
H 3.726 -1.706 -0.697
N -0.704 0.719 3.577
H -1.873 1.671 0.906
C -0.855 -0.456 -0.108
H 0.323 1.606 1.896
C 3.786 0.252 -2.663
H 2.375 0.843 0.316
H -3.875 -2.942 -1.425
C -2.393 -0.120 -0.115
H 1.825 0.795 -3.418
C 3.770 -0.676 -0.331

Structure: O=S(=O)(C1CCCCC1)[C@@H]1[C@@H](CCO)[C@H]2CCNC[C@@H]21

47
C15H27NO3S
C -3.922 2.743 -0.888
O -0.239 1.274 1.335
H 1.545 -4.183 0.000
H 2.712 0.240 -1.576
C 2.203 -0.078 -0.666
C 2.695 -2.457 0.519
C 1.736 -3.583 0.895
H 2.187 -4.249 1.629
C -3.993 0.234 -0.977
C 4.366 0.485 0.455
H 4.659 -0.564 0.445
H -1.654 1.467 -1.855
O 5.009 1.049 1.586
H 2.917 -1.856 1.402
C -4.721 1.495 -0.528
H -0.164 -2.046 -0.923
C -1.802 1.421 -0.771
H 2.599 1.688 0.478
H 3.639 -2.872 0.164
H 4.738 1.966 1.654
H 0.395 0.085 -1.874
H -3.855 2.829 -1.976
N 0.451 -3.093 1.424
H -4.551 -0.656 -0.685
C 0.655 0.022 -0.816
H -1.936 3.565 -0.588
H 2.181 -2.089 -1.537
H 2.491 0.248 1.468
H -5.713 1.538 -0.980
H -2.636 0.110 0.698
O 0.521 2.592 -0.627
C 2.015 -1.627 -0.563
S -0.148 1.434 -0.091
H -0.867 -1.476 1.373
H 0.765 -0.995 1.776
H -4.431 3.639 -0.530
H 4.739 0.939 -0.470
H -2.569 2.671 0.791
C 2.855 0.627 0.514
H 0.420 -3.243 2.422
C 0.180 -1.677 1.153
C -2.584 0.168 -0.392
H -4.864 1.460 0.555
H -3.928 0.223 -2.070
C -2.515 2.689 -0.301
H -2.073 -0.729 -0.743
C 0.493 -1.430 -0.309

Structure: O=S(=O)(C1CCCCC1)[C@@H]1[C@@H]2CNCC[C@@H]2[C@@H]1CCO

47
C15H27NO3S
O -1.285 -0.276 -2.268
C 2.604 2.250 -3.609
H -3.480 -1.031 -0.522
H -3.213 -2.726 2.007
H 3.484 2.827 -3.894
S -0.294 -0.396 -1.232
C 1.932 2.881 -2.395
C -0.890 -0.988 1.901
H 2.058 -1.040 -2.658
H 1.769 -0.755 1.212
C 1.108 0.627 -1.674
N 1.521 -0.239 3.224
H 1.045 -0.054 -3.706
C 2.987 0.803 -3.324
H 3.741 0.778 -2.531
H -0.422 -1.836 1.392
C -3.798 -2.256 1.218
H 1.044 -2.255 3.258
H -1.274 1.356 -0.086
H -1.286 -0.386 3.930
H -0.049 2.085 -2.730
C 1.774 -0.016 -2.893
H -0.456 1.089 2.152
C 0.714 2.075 -1.948
H 1.980 0.963 1.586
O 0.221 -1.701 -0.904
H 1.783 0.568 -0.816
H 2.651 2.932 -1.572
C 1.375 0.079 1.796
H 0.280 2.532 -1.058
O -4.706 -1.390 1.888
H 0.832 -1.414 4.784
C -2.884 -1.520 0.254
H -2.676 0.203 1.517
H -4.338 -3.046 0.691
H -2.247 -2.247 -0.253
H 1.629 3.905 -2.615
C -0.104 0.264 1.522
C -0.956 0.364 0.228
C -0.838 -1.224 3.390
H 3.438 0.346 -4.205
H 1.914 2.279 -4.457
H 1.328 0.595 3.764
H -1.344 -2.138 3.709
C -2.033 -0.500 0.983
C 0.669 -1.333 3.710
H -5.310 -1.033 1.233

Structure: O=S(=O)(C1CCCCC1)[C@@H]1[C@@H]2CNCC[C@H]2[C@@H]1CCO

47
C15H27NO3S
H 1.859 1.318 -1.398
H -3.806 0.078 0.431
N -0.895 -3.487 1.290
C 4.618 1.375 0.530
H 4.524 1.412 1.620
H -0.030 -0.330 -1.500
H 0.806 -2.288 1.349
C -3.089 0.717 -0.090
H 4.119 2.617 -1.153
H 4.129 0.020 -1.065
C 3.955 2.609 -0.071
O -3.088 2.472 -1.811
H 4.416 -0.779 0.471
H -4.596 1.172 -1.555
H 1.980 3.490 -0.244
O -0.106 1.394 1.493
H 2.280 0.096 1.369
S 0.063 1.417 0.064
C -0.015 -2.492 0.662
H -2.369 0.044 -2.006
C -2.134 -3.777 0.561
C 3.962 0.101 0.013
H -2.541 1.251 0.687
H -1.124 -3.172 2.224
H 2.287 2.686 1.292
H -1.650 -2.168 -1.432
H -1.235 -0.851 1.264
H 2.007 -0.806 -0.118
H 4.409 3.518 0.324
H -2.264 2.703 -1.365
O -0.473 2.535 -0.677
H -1.855 -4.311 -0.352
C -2.159 -0.142 -0.955
C 2.456 2.625 0.214
H -3.831 -2.888 -0.462
C 1.809 1.341 -0.305
H -4.460 2.360 -0.260
C -0.852 -1.276 0.331
H -3.405 -2.081 1.053
C -3.884 1.711 -0.928
H 5.685 1.368 0.302
H 0.406 -2.928 -0.249
C -0.620 -0.083 -0.615
C -2.039 -1.638 -0.554
C -2.996 -2.560 0.160
C 2.460 0.098 0.291
H -2.713 -4.471 1.170

Structure: O=S(=O)(C1CCCCC1)[C@@H]1[C@H](CCO)[C@@H]2CCNC[C@H]21